Electron affinities of radicals, calculated (gas phase, 298.15 K, machine-learned potential, ±0.5 kcal/mol)

| radical | anion | electron affinity (kcal/mol) |
| --- | --- | --- |
| C=COC(C=C)C[NH] | C=COC(C=C)C[NH-] | 26.0 |
| [NH]c1ccc(CC(=N)N)cc1 | N=C(N)Cc1ccc([NH-])cc1 | 44.4 |
| [NH]C(=N)Cc1ccc(N)cc1 | N=C([NH-])Cc1ccc(N)cc1 | 49.6 |
| [O]OC(=O)C=CCCl | O=C(C=CCCl)O[O-] | 60.8 |
| O=C[CH]C(=O)OCBr | O=C[CH-]C(=O)OCBr | 80.3 |